## Acidities (calculated, isolated molecules, 298.15 K, ±0.4 kcal/mol)

### CSC(C)CCN

| ion formed | atom | deprotonation enthalpy (kcal/mol) |
| --- | --- | --- |
| CSC(C)CC[NH-] | N | 389.3 |

### CSC(C)CCO

| ion formed | atom | deprotonation enthalpy (kcal/mol) |
| --- | --- | --- |
| CSC(C)CC[O-] | O | 369.5 |

### CSC(C)CNC(C)=O

| ion formed | atom | deprotonation enthalpy (kcal/mol) |
| --- | --- | --- |
| CSC(C)C[N-]C(C)=O | N | 355.0 |
| [CH2-]C(=O)NCC(C)SC | C | 374.9 |